**Reaction enthalpies from bond strengths (calculated, gas phase, 298.15 K, bond dissociation enthalpies in kcal/mol, ±0.5 kcal/mol)**

C=CC1CCCCC1NC(C)=O + hydrogen ([H][H]) -> vinylcyclohexane (C=CC1CCCCC1) + acetamide (CC(N)=O): ΔH -9.6 kcal/mol
  broken: C-N in C=CC1CCCCC1NC(C)=O 97.3, H-H in hydrogen ([H][H]) 104.1
  formed: C-H in vinylcyclohexane (C=CC1CCCCC1) 99.4, N-H in acetamide (CC(N)=O) 111.6